**Reaction enthalpies from bond strengths, calculated (isolated molecules, 298.15 K, bond dissociation enthalpies in kJ/mol, from a machine-learned potential, ±2 kJ/mol)**

O=C(CBr)Nc1cccc(O)c1 + CCl → CBr + O=C(CCl)Nc1cccc(O)c1; broken Br-C in O=C(CBr)Nc1cccc(O)c1 275.1, C-Cl in CCl 349.7; formed Br-C in CBr 293.5, C-Cl in O=C(CCl)Nc1cccc(O)c1 333.3; ΔH 624.8 - 626.8 = -2.0 kJ/mol

CC(=O)Oc1cc(C(C)(C)C)no1 + CCl → C + CC(=O)Oc1cc(C(C)(C)CCl)no1; broken H-C in CC(=O)Oc1cc(C(C)(C)C)no1 431.7, C-Cl in CCl 349.7; formed H-C in C 438.0, C-Cl in CC(=O)Oc1cc(C(C)(C)CCl)no1 359.9; ΔH 781.4 - 797.9 = -16.5 kJ/mol